Enthalpies of homolysis, calculated (gas phase, 298.15 K, some bonds left out, from a machine-learned potential, ±0.5 kcal/mol)

**OCC(Cl)c1ccc(Cl)cc1**

bond,radicals formed,enthalpy of homolysis (kcal/mol)
C-H,OCC(Cl)c1c[c]c(Cl)cc1 + hydrogen atom ([H]),114.7
C-H,OCC(Cl)c1[c]cc(Cl)cc1 + hydrogen atom ([H]),113.2
O-H,[O]CC(Cl)c1ccc(Cl)cc1 + hydrogen atom ([H]),107.3
C-C,OC[CH]Cl + Clc1cc[c]cc1,102.5
C-Cl,OCC(Cl)c1cc[c]cc1 + chlorine atom ([Cl]),96.9
C-O,hydroxyl radical ([OH]) + [CH2]C(Cl)c1ccc(Cl)cc1,95.6
C-H,O[CH]C(Cl)c1ccc(Cl)cc1 + hydrogen atom ([H]),94.4
C-H,OC[C](Cl)c1ccc(Cl)cc1 + hydrogen atom ([H]),88.4
C-C,[CH2]O + Cl[CH]c1ccc(Cl)cc1,75.0
C-Cl,OC[CH]c1ccc(Cl)cc1 + chlorine atom ([Cl]),74.3

**O=C1CC(Cc2ccccc2)CO1**

bond,radicals formed,enthalpy of homolysis (kcal/mol)
C-H,O=C1CC(Cc2cc[c]cc2)CO1 + hydrogen atom ([H]),113.1
C-H,O=C1CC(Cc2c[c]ccc2)CO1 + hydrogen atom ([H]),112.6
C-H,O=C1CC(Cc2[c]cccc2)CO1 + hydrogen atom ([H]),112.4
C-C,[CH2]C1COC(=O)C1 + phenyl radical ([c]1ccccc1),104.0
C-H,O=C1C[C](Cc2ccccc2)CO1 + hydrogen atom ([H]),97.3
C-H,O=C1CC(Cc2ccccc2)[CH]O1 + hydrogen atom ([H]),97.3
C-H,O=C1[CH]C(Cc2ccccc2)CO1 + hydrogen atom ([H]),95.9
C-H,O=C1CC([CH]c2ccccc2)CO1 + hydrogen atom ([H]),89.2
C-C,O=C1C[CH]CO1 + benzyl radical ([CH2]c1ccccc1),76.8

**O=C(OC[N+](=O)[O-])C(O)O**

bond,radicals formed,enthalpy of homolysis (kcal/mol)
O-H,[O]C(O)C(=O)OC[N+](=O)[O-] + hydrogen atom ([H]),107.1
C-H,O=C(O[CH][N+](=O)[O-])C(O)O + hydrogen atom ([H]),99.9
C-O,O=[C]C(O)O + [O]C[N+](=O)[O-],98.2
C-C,O=[C]OC[N+](=O)[O-] + O[CH]O,91.9
C-O,O=C([CH]O)OC[N+](=O)[O-] + hydroxyl radical ([OH]),82.8
C-H,O=C(OC[N+](=O)[O-])[C](O)O + hydrogen atom ([H]),81.6
C-N,[CH2]OC(=O)C(O)O + O=[N+][O-],57.1

**CC(=O)OCC(C)C[N+](=O)[O-]**

bond,radicals formed,enthalpy of homolysis (kcal/mol)
C-H,[CH2]C(COC(C)=O)C[N+](=O)[O-] + hydrogen atom ([H]),102.6
C-O,acetyl radical (C[C]=O) + CC(C[O])C[N+](=O)[O-],100.7
C-H,[CH2]C(=O)OCC(C)C[N+](=O)[O-] + hydrogen atom ([H]),99.0
C-H,CC(=O)O[CH]C(C)C[N+](=O)[O-] + hydrogen atom ([H]),98.8
C-H,C[C](COC(C)=O)C[N+](=O)[O-] + hydrogen atom ([H]),98.5
C-H,CC(=O)OCC(C)[CH][N+](=O)[O-] + hydrogen atom ([H]),97.1
C-C,methyl radical ([CH3]) + CC(CO[C]=O)C[N+](=O)[O-],95.8
C-C,CC(=O)OC[CH]C[N+](=O)[O-] + methyl radical ([CH3]),90.8
C-C,C[CH]COC(C)=O + [CH2][N+](=O)[O-],90.6
C-O,CC([O])=O + [CH2]C(C)C[N+](=O)[O-],89.9
C-C,[CH2]OC(C)=O + C[CH]C[N+](=O)[O-],88.8
C-N,[CH2]C(C)COC(C)=O + O=[N+][O-],62.8

**C=CC1CCCC(C(C)C)O1**

bond,radicals formed,enthalpy of homolysis (kcal/mol)
C-H,[CH]=CC1CCCC(C(C)C)O1 + hydrogen atom ([H]),111.7
C-H,C=[C]C1CCCC(C(C)C)O1 + hydrogen atom ([H]),109.5
C-H,[CH2]C(C)C1CCCC(C=C)O1 + hydrogen atom ([H]),101.7
C-H,C=CC1[CH]CCC(C(C)C)O1 + hydrogen atom ([H]),101.0
C-H,C=CC1CC[CH]C(C(C)C)O1 + hydrogen atom ([H]),100.2
C-H,C=CC1C[CH]CC(C(C)C)O1 + hydrogen atom ([H]),98.8
C-C,vinyl radical ([CH]=C) + CC(C)C1CCC[CH]O1,98.3
C-H,C=CC1CCCC([C](C)C)O1 + hydrogen atom ([H]),97.6
C-H,C=CC1CCC[C](C(C)C)O1 + hydrogen atom ([H]),95.3
C-C,C=CC1CCCC([CH]C)O1 + methyl radical ([CH3]),88.9
C-C,C=CC1CCC[CH]O1 + isopropyl radical (C[CH]C),86.4
C-H,C=C[C]1CCCC(C(C)C)O1 + hydrogen atom ([H]),81.5

**N#CCC1CCN1**

bond,radicals formed,enthalpy of homolysis (kcal/mol)
C-C,[C]#N + [CH2]C1CCN1,121.1
C-H,N#CCC1[CH]CN1 + hydrogen atom ([H]),101.8
N-H,N#CCC1CC[N]1 + hydrogen atom ([H]),95.4
C-H,N#CCC1C[CH]N1 + hydrogen atom ([H]),94.5
C-H,N#CC[C]1CCN1 + hydrogen atom ([H]),94.0
C-H,N#C[CH]C1CCN1 + hydrogen atom ([H]),93.1
C-C,[CH2]C#N + [CH]1CCN1,81.5

**COC(=O)c1ccc2c(S(C)(=O)=O)c[nH]c2c1**

bond,radicals formed,enthalpy of homolysis (kcal/mol)
C-H,COC(=O)c1ccc2c(S(C)(=O)=O)[c][nH]c2c1 + hydrogen atom ([H]),121.5
C-H,COC(=O)c1[c]c2[nH]cc(S(C)(=O)=O)c2cc1 + hydrogen atom ([H]),115.0
C-H,COC(=O)c1c[c]c2c(S(C)(=O)=O)c[nH]c2c1 + hydrogen atom ([H]),114.7
C-H,COC(=O)c1[c]cc2c(S(C)(=O)=O)c[nH]c2c1 + hydrogen atom ([H]),114.2
C-C,CO[C]=O + CS(=O)(=O)c1c[nH]c2c[c]ccc12,108.8
C-H,[CH2]S(=O)(=O)c1c[nH]c2cc(C(=O)OC)ccc12 + hydrogen atom ([H]),104.0
C-O,methoxy radical (C[O]) + CS(=O)(=O)c1c[nH]c2cc([C]=O)ccc12,100.7
C-H,[CH2]OC(=O)c1ccc2c(S(C)(=O)=O)c[nH]c2c1 + hydrogen atom ([H]),99.2
N-H,COC(=O)c1ccc2c(c1)[N]C=C2S(C)(=O)=O + hydrogen atom ([H]),97.8
C-S,COC(=O)c1ccc2[c]c[nH]c2c1 + C[S](=O)=O,91.7
C-O,methyl radical ([CH3]) + CS(=O)(=O)c1c[nH]c2cc(C([O])=O)ccc12,87.8
C-S,COC(=O)c1ccc2c([S](=O)=O)c[nH]c2c1 + methyl radical ([CH3]),72.5

**C=CC=CP**

bond,radicals formed,enthalpy of homolysis (kcal/mol)
C-C,vinyl radical ([CH]=C) + [CH]=CP,114.3
C-H,[CH]=CC=CP + hydrogen atom ([H]),111.9
C-H,C=CC=[C]P + hydrogen atom ([H]),103.7
C-H,C=C[C]=CP + hydrogen atom ([H]),100.8
C-H,C=[C]C=CP + hydrogen atom ([H]),99.5
C-P,[CH]=CC=C + [PH2],82.5
P-H,C=CC=C[PH] + hydrogen atom ([H]),73.7